Electron affinities of radicals (computed, isolated molecules, 298.15 K, machine-learned potential, ±0.02 eV)

radical	anion	electron affinity (eV)
[CH2]C(=O)OC1CCN(OC)CC1	[CH2-]C(=O)OC1CCN(OC)CC1	1.865
NCC1=NN=C[N]1	NCc1nnc[n-]1	3.425
[CH2]C(=O)OCSSCc1ccc(C#N)cc1	[CH2-]C(=O)OCSSCc1ccc(C#N)cc1	2.649
[CH2]S(=O)COC(=N)CBr	[CH2-]S(=O)COC(=N)CBr	2.268
CS(=O)[CH]OC(=N)CBr	CS(=O)[CH-]OC(=N)CBr	2.152
[O]C(=O)c1cc(-c2ccccc2)on1	O=C([O-])c1cc(-c2ccccc2)on1	3.937